## Proton affinities, computed (gas phase, 298.15 K, ±2 kJ/mol)

### CC(=O)OCN(C)C(=O)CO

ion formed: atom; proton affinity (kJ/mol)
- CC(=O)OCN(C)C(=[OH+])CO: O; 899
- CC(=O)OCN(C)C(=O)C[OH2+]: O; 839

### CC(=O)OCN(C)C(=O)CS(C)(=O)=O

- CC(=O)OCN(C)C(=[OH+])CS(C)(=O)=O: O; 900

### CC(=O)OCN(C)C(=O)C[N+](=O)[O-]

- CC(=O)OCN(C)C(=[OH+])C[N+](=O)[O-]: O; 879

### CC(=O)OCN(C)C(C)=O

- CC(=O)OCN(C)C(C)=[OH+]: O; 928

### CC(C)CC(=O)N(C)CBr

- CC(C)CC(=[OH+])N(C)CBr: O; 892

### CC(C)CC(=O)N(C)CC#N

- CC(C)CC(=[OH+])N(C)CC#N: O; 881

### CC(C)CC(=O)N(C)CC(C)(C)C

- CC(C)CC(=[OH+])N(C)CC(C)(C)C: O; 936

### CC(C)CC(=O)N(C)CC(C)C

- CC(C)CC(=[OH+])N(C)CC(C)C: O; 937

### CC(C)CC(=O)N(C)CC(F)(F)F

- CC(C)CC(=[OH+])N(C)CC(F)(F)F: O; 893

### CC(C)CC(=O)N(C)CC(N)=O

- CC(C)CC(=[OH+])N(C)CC(N)=O: O; 934

### CC(C)CC(=O)N(C)CC1CC1

- CC(C)CC(=[OH+])N(C)CC1CC1: O; 935

### CC(C)CC(=O)N(C)CC=O

- CC(C)CC(=[OH+])N(C)CC=O: O; 918